Conformers, computed (isolated molecules, atoms numbered as in the SMILES, hydrogens last, from a machine-learned potential, ±0.004 eV)

ON[C@H]1CC[C@@H](O)CCN1:

conformer,shape,ΔE (eV)
1,H11-O1-N2-C3 -123°; O1-N2-C3-C4 -173°; C5-C6-O7-H19 70°; hydrogen bond O7-H···N10 2.05 Å; hydrogen bond N10-H···O1 2.17 Å,0.000
2,H11-O1-N2-C3 -123°; O1-N2-C3-C4 -179°; C5-C6-O7-H19 64°; hydrogen bond N10-H···O1 2.20 Å,0.087
3,H11-O1-N2-C3 -125°; O1-N2-C3-C4 71°; C5-C6-O7-H19 -54°,0.091
4,H11-O1-N2-C3 -123°; O1-N2-C3-C4 -180°; C5-C6-O7-H19 171°,0.099
5,H11-O1-N2-C3 126°; O1-N2-C3-C4 57°; C5-C6-O7-H19 70°; hydrogen bond O7-H···N10 1.94 Å,0.104

NS(=O)(=O)[C@H]1CCC[C@H]2CCCC[C@H]21:

conformer,shape,ΔE (eV)
1,H15-N1-S2-O3 124°; N1-S2-C5-C6 69°; S2 on C5 equatorial; C10 on C9 equatorial; C13 on C14 axial; C8 on C9 axial; C5 on C14 equatorial,0.000
2,H15-N1-S2-O3 4°; N1-S2-C5-C6 -50°; S2 on C5 equatorial; C10 on C9 equatorial; C13 on C14 axial; C8 on C9 axial; C5 on C14 equatorial,0.037
3,H15-N1-S2-O3 2°; N1-S2-C5-C6 -175°; S2 on C5 equatorial; C10 on C9 equatorial; C13 on C14 axial; C8 on C9 axial; C5 on C14 equatorial,0.043
4,H15-N1-S2-O3 -7°; N1-S2-C5-C6 69°,0.250
5,H15-N1-S2-O3 -4°; N1-S2-C5-C6 -50°,0.292

NS(=O)(=O)[C@H]1CCC[C@H]2CCCC[C@@H]21:

conformer,shape,ΔE (eV)
1,H15-N1-S2-O3 12°; N1-S2-C5-C6 49°; S2 on C5 equatorial; C10 on C9 equatorial; C13 on C14 equatorial; C8 on C9 equatorial; C5 on C14 equatorial,0.000
2,H15-N1-S2-O3 -133°; N1-S2-C5-C6 156°; S2 on C5 equatorial; C10 on C9 equatorial; C13 on C14 equatorial; C8 on C9 equatorial; C5 on C14 equatorial,0.020
3,H15-N1-S2-O3 2°; N1-S2-C5-C6 62°,0.183
4,H15-N1-S2-O3 9°; N1-S2-C5-C6 173°,0.189
5,H15-N1-S2-O3 128°; N1-S2-C5-C6 -64°,0.217

NS(=O)(=O)[C@H]1CCC[C@@H]2CCCC[C@@H]21:

conformer,shape,ΔE (eV)
1,H15-N1-S2-O3 136°; N1-S2-C5-C6 49°; S2 on C5 equatorial; C10 on C9 axial; C13 on C14 equatorial; C8 on C9 equatorial; C5 on C14 axial,0.000
2,H15-N1-S2-O3 8°; N1-S2-C5-C6 -76°; S2 on C5 equatorial; C10 on C9 axial; C13 on C14 equatorial; C8 on C9 equatorial; C5 on C14 axial,0.016
3,H15-N1-S2-O3 8°; N1-S2-C5-C6 173°,0.146
4,H15-N1-S2-O3 -129°; N1-S2-C5-C6 59°,0.150
5,H15-N1-S2-O3 46°; N1-S2-C5-C6 62°,0.228

CN(C)Cc1ccccc1:

conformer,shape,ΔE (eV)
1,C1-N2-C4-C5 172°; N2-C4-C5-C6 -50°,0.000
2,C1-N2-C4-C5 -63°; N2-C4-C5-C6 -89°,0.050

FC(F)c1ccccc1O[C@H]1CCCSC1:

conformer,shape,ΔE (eV)
1,F1-C2-C4-C5 -16°; C8-C9-O10-C11 -8°; C9-O10-C11-C12 164°; O10 on C11 equatorial,0.000
2,F1-C2-C4-C5 -120°; C8-C9-O10-C11 -6°; C9-O10-C11-C12 162°; O10 on C11 equatorial,0.072
3,F1-C2-C4-C5 13°; C8-C9-O10-C11 92°; C9-O10-C11-C12 160°; O10 on C11 equatorial,0.078
4,F1-C2-C4-C5 -120°; C8-C9-O10-C11 6°; C9-O10-C11-C12 77°; O10 on C11 equatorial,0.093